**Reaction enthalpies from bond strengths, computed (isolated molecules, 298.15 K, bond dissociation enthalpies in kJ/mol, from a machine-learned potential, ±2 kJ/mol)**

COC(=O)C1CCN(Cl)C(=O)C1 + O (water) -> O=C1CC(O)CCN1Cl + COC=O (methyl formate)
Broken: C-C in COC(=O)C1CCN(Cl)C(=O)C1 384.5, O-H in O (water) 496.4
Formed: C-O in O=C1CC(O)CCN1Cl 401.8, C-H in COC=O (methyl formate) 415.9
ΔH = 880.9 - 817.7 = 63.2 kJ/mol

COC(=O)C1CCN(NC(C)=O)C(=O)C1 + [H][H] (hydrogen) -> CO (methanol) + CC(=O)NN1CCC(C=O)CC1=O
Broken: O-C in COC(=O)C1CCN(NC(C)=O)C(=O)C1 423.7, H-H in [H][H] (hydrogen) 435.4
Formed: O-H in CO (methanol) 438.1, C-H in CC(=O)NN1CCC(C=O)CC1=O 375.2
ΔH = 859.1 - 813.3 = 45.8 kJ/mol